## Calculated heats of reaction (gas phase, 298.15 K, from a machine-learned potential, ±0.7 kcal/mol)

reaction	reaction enthalpy (kcal/mol)
C=CC(N=C=O)OC(F)(F)F + methane, C → propene, C=CC + O=C=NCOC(F)(F)F	5.3
C=CC(N=C=O)OC(F)(F)F + hydrogen chloride, Cl → O=C=NC(CCCl)OC(F)(F)F	-17.1
C=CC(N=C=O)OC(F)(F)F + hydrogen chloride, Cl → CC(Cl)C(N=C=O)OC(F)(F)F	-17.7
C=CC(N=C=O)OC(F)(F)F + hydrogen bromide, Br → CC(Br)C(N=C=O)OC(F)(F)F	-19.5
C=CC(N=C=O)OC(F)(F)F + hydrogen bromide, Br → O=C=NC(CCBr)OC(F)(F)F	-19.3
C=CC(N=C=O)OC(F)(F)F + water, O → O=C=NC(CCO)OC(F)(F)F	-11.9
C=CC(N=C=O)OC(F)(F)F + chlorine, ClCl → C=CC(Cl)(N=C=O)OC(F)(F)F + hydrogen chloride, Cl	-24.3
C=CC(N=C=O)OC(F)(F)F + bromine, BrBr → O=C=NC(OC(F)(F)F)C(Br)CBr	-27.3
C=CC(N=C=O)Oc1ccccc1 + water, O → O=C=NC(CCO)Oc1ccccc1	-11.6
C=CC(N=C=O)Oc1ccccc1 + nitric acid, O[N+](=O)[O-] → C=CC(N=C=O)Oc1cccc([N+](=O)[O-])c1 + water, O	-30.1
C=CC(N=C=O)Oc1ccccc1 + hydrogen bromide, Br → O=C=NC(CCBr)Oc1ccccc1	-19.6
C=CC(N=C=O)Oc1ccccc1 + hydrogen chloride, Cl → O=C=NC(CCCl)Oc1ccccc1	-17.1
C=CC(N=C=O)Oc1ccccc1 + bromine, BrBr → O=C=NC(Oc1ccccc1)C(Br)CBr	-27.8
C=CC(N=C=O)Oc1ccccc1 + chlorine, ClCl → C=CC(N=C=O)Oc1cccc(Cl)c1 + hydrogen chloride, Cl	-28.8
C=CC(N=C=O)Oc1ccccc1 + 1,3-butadiene, C=CC=C → O=C=NC(Oc1ccccc1)C1CC=CCC1	-42.5
C=CC(N=C=O)Oc1ccccc1 + nitric acid, O[N+](=O)[O-] → C=CC(N=C=O)Oc1ccccc1[N+](=O)[O-] + water, O	-25.1
C=CC(N=C=O)P(C)C + bromine, BrBr → CP(C)C(N=C=O)C(Br)CBr	-27.1
C=CC(N=C=O)P(C)C + water, O → CP(C)C(CCO)N=C=O	-8.7
C=CC(N=C=O)P(C)C + chlorine, ClCl → C=CC(N=C=O)P(C)CCl + hydrogen chloride, Cl	-25.8
C=CC(N=C=O)P(C)C + hydrogen bromide, Br → CC(Br)C(N=C=O)P(C)C	-17.7
C=CC(N=C=O)P(C)C + hydrogen, [H][H] → CCC(N=C=O)P(C)C	-30.4
C=CC(N=C=O)P(C)C + hydrogen chloride, Cl → CP(C)C(CCCl)N=C=O	-15.3
C=CC(N=C=O)P(C)C + water, O → CC(O)C(N=C=O)P(C)C	-12.6
C=CC(N=C=O)P(C)C + hydrogen chloride, Cl → CC(Cl)C(N=C=O)P(C)C	-16.0
C=CC(N=C=O)S(C)(=O)=O + methane, C → propene, C=CC + CS(=O)(=O)CN=C=O	5.7
C=CC(N=C=O)S(C)(=O)=O + hydrogen bromide, Br → CS(=O)(=O)C(CCBr)N=C=O	-16.8
C=CC(N=C=O)S(C)(=O)=O + hydrogen chloride, Cl → CS(=O)(=O)C(CCCl)N=C=O	-14.7
C=CC(N=C=O)S(C)(=O)=O + bromine, BrBr → CS(=O)(=O)C(N=C=O)C(Br)CBr	-25.7
C=CC(N=C=O)S(C)(=O)=O + hydrogen chloride, Cl → CC(Cl)C(N=C=O)S(C)(=O)=O	-14.7
C=CC(N=C=O)S(C)(=O)=O + chlorine, ClCl → C=CC(N=C=O)S(=O)(=O)CCl + hydrogen chloride, Cl	-20.2
C=CC(N=C=O)S(C)(=O)=O + water, O → CC(O)C(N=C=O)S(C)(=O)=O	-13.7
C=CC(N=C=O)S(C)(=O)=O + methane, C → ethylene, C=C + CC(N=C=O)S(C)(=O)=O	3.9